# Calculated enthalpies of isomers (isolated molecules, 298.15 K, from a machine-learned potential, ±0.3 kcal/mol)

## C8H7ClO2

{"isomer": "O=C[C@@H](/C=C/Cl)c1ccco1", "enthalpy_above_the_lowest_of_these_kcal_per_mol": 1.2}
{"isomer": "O=C[C@@H](/C=C\\Cl)c1ccco1", "enthalpy_above_the_lowest_of_these_kcal_per_mol": 0.0}

## C16H23ClN4O3

{"isomer": "CO[C@@]1(N)CC[C@@H](/C=N\\O)[C@@](Cl)(/C=N\\O)[C@@H]1[C@@H](C)c1cccnc1", "enthalpy_above_the_lowest_of_these_kcal_per_mol": 5.4}
{"isomer": "CO[C@@]1(N)CC[C@@H](/C=N\\O)[C@](Cl)(/C=N/O)[C@H]1[C@H](C)c1cccnc1", "enthalpy_above_the_lowest_of_these_kcal_per_mol": 3.2}
{"isomer": "CO[C@@]1(N)CC[C@@H](/C=N\\O)[C@](Cl)(/C=N/O)[C@@H]1[C@H](C)c1cccnc1", "enthalpy_above_the_lowest_of_these_kcal_per_mol": 0.9}
{"isomer": "CO[C@@]1(N)CC[C@@H](/C=N/O)[C@@](Cl)(/C=N/O)[C@H]1[C@H](C)c1cccnc1", "enthalpy_above_the_lowest_of_these_kcal_per_mol": 0.0}